## Calculated bonds broken and formed (gas phase, 298.15 K, bond dissociation enthalpies in kcal/mol, ±0.5 kcal/mol)

OCCCCCC1CC1 + hydrogen bromide (Br) -> BrCCCCCC1CC1 + water (O); broken C-O in OCCCCCC1CC1 93.8, Br-H in hydrogen bromide (Br) 87.2; formed C-Br in BrCCCCCC1CC1 71.3, O-H in water (O) 118.6; ΔH 181.0 - 189.9 = -8.9 kcal/mol

OC1CCC(O)C1 + hydrogen ([H][H]) -> hydroxycyclopentane (OC1CCCC1) + water (O); broken C-O in OC1CCC(O)C1 94.7, H-H in hydrogen ([H][H]) 104.1; formed C-H in hydroxycyclopentane (OC1CCCC1) 96.6, O-H in water (O) 118.6; ΔH 198.8 - 215.2 = -16.4 kcal/mol